# Enthalpies of homolysis, computed (gas phase, 298.15 K, ±0.5 kcal/mol)

## OCc1cnccc1F

bond  radicals formed        enthalpy of homolysis (kcal/mol)
C-O   [OH] + [CH2]c1cnccc1F  80.7
C-H   O[CH]c1cnccc1F + [H]   83.0
C-C   [CH2]O + Fc1[c]cncc1   101.3
O-H   [O]Cc1cnccc1F + [H]    105.0
C-H   OCc1[c]nccc1F + [H]    107.5
C-H   OCc1cn[c]cc1F + [H]    107.6
C-H   OCc1cnc[c]c1F + [H]    115.6
C-F   OCc1[c]ccnc1 + [F]     125.9

## OCc1cnccc1S

bond  radicals formed        enthalpy of homolysis (kcal/mol)
C-O   [OH] + [CH2]c1cnccc1S  82.5
S-H   OCc1cnccc1[S] + [H]    84.6
C-H   O[CH]c1cnccc1S + [H]   85.0
C-S   OCc1[c]ccnc1 + [SH]    90.0
C-C   [CH2]O + Sc1[c]cncc1   101.4
O-H   [O]Cc1cnccc1S + [H]    106.8
C-H   OCc1[c]nccc1S + [H]    106.9
C-H   OCc1cn[c]cc1S + [H]    107.6
C-H   OCc1cnc[c]c1S + [H]    113.8

## Oc1ccncc1-c1ccccc1

bond  radicals formed             enthalpy of homolysis (kcal/mol)
O-H   [O]c1ccncc1-c1ccccc1 + [H]  93.1
C-H   Oc1ccn[c]c1-c1ccccc1 + [H]  107.2
C-H   Oc1c[c]ncc1-c1ccccc1 + [H]  107.8
C-H   Oc1ccncc1-c1[c]cccc1 + [H]  111.5
C-H   Oc1ccncc1-c1c[c]ccc1 + [H]  112.8
C-O   [OH] + [c]1ccncc1-c1ccccc1  113.1
C-H   Oc1ccncc1-c1cc[c]cc1 + [H]  113.1
C-H   Oc1[c]cncc1-c1ccccc1 + [H]  115.2
C-C   Oc1[c]cncc1 + [c]1ccccc1    119.6

## Oc1ccncc1Br

bond  radicals formed      enthalpy of homolysis (kcal/mol)
C-Br  Oc1[c]cncc1 + [Br]   84.1
O-H   [O]c1ccncc1Br + [H]  95.7
C-H   Oc1ccn[c]c1Br + [H]  108.1
C-H   Oc1c[c]ncc1Br + [H]  108.4
C-H   Oc1[c]cncc1Br + [H]  115.1
C-O   [OH] + Brc1[c]ccnc1  115.6